# Vibrations (calculated, gas phase, harmonic)

## CN(C)c1cccc2c1CCCCS2, C12H17NS

Frequencies (harmonic, cm-1): 70, 84, 114, 152, 166, 203, 225, 264, 282, 293, 319, 329, 353, 377, 400, 425, 474, 507, 529, 568, 618, 629, 679, 746, 781, 798, 806, 845, 876, 892, 911, 957, 984, 996, 1017, 1058, 1076, 1100, 1115, 1123, 1147, 1168, 1180, 1186, 1196, 1217, 1228, 1253, 1276, 1287, 1322, 1333, 1350, 1377, 1384, 1399, 1444, 1460, 1469, 1470, 1483, 1488, 1490, 1494, 1498, 1506, 1514, 1530, 1614, 1625, 2957, 2965, 3019, 3023, 3030, 3045, 3065, 3075, 3078, 3081, 3103, 3110, 3133, 3162, 3184, 3203, 3214
Zero-point energy: 168.7 kcal/mol
Entropy at 298.15 K (vibrations below 60 cm^-1 counted as 60): 467.9 J/(mol K)
Rotational constants (GHz): 0.984, 0.502, 0.358

## N/C=C/C=C/[SiH3], C4H9NSi

Frequencies (harmonic, cm-1): 88, 113, 136, 197, 258, 301, 386, 402, 513, 568, 652, 659, 802, 818, 862, 948, 951, 956, 980, 1020, 1057, 1161, 1202, 1270, 1324, 1337, 1374, 1626, 1659, 1711, 2231, 2238, 2242, 3115, 3124, 3149, 3175, 3580, 3692
Zero-point energy: 74.2 kcal/mol
Entropy at 298.15 K (vibrations below 60 cm^-1 counted as 60): 366.1 J/(mol K)
Rotational constants (GHz): 20.162, 0.837, 0.812